Calculated conformers of CC(=O)N[C@H]1CC[C@]2(Oc3cnoc3)N[C@@H]([P@@](C)CP(C)C)[C@H]12 (gas phase, atoms numbered as in the SMILES, hydrogens last, from a machine-learned potential, ±0.1 kcal/mol)

conformer: shape, ΔE (kcal/mol)
1: C1-C2-N4-C5 -11°; C2-N4-C5-C6 162°; C7-C8-O9-C10 -66°; C8-O9-C10-C11 -65°; N15-C16-P17-C18 57°, 0.00
2: C1-C2-N4-C5 174°; C2-N4-C5-C6 146°; C7-C8-O9-C10 -70°; C8-O9-C10-C11 -68°; N15-C16-P17-C18 -62°, 0.23
3: C1-C2-N4-C5 177°; C2-N4-C5-C6 159°; C7-C8-O9-C10 -72°; C8-O9-C10-C11 -64°; N15-C16-P17-C18 -60°, 0.48
4: C1-C2-N4-C5 -177°; C2-N4-C5-C6 93°; C7-C8-O9-C10 -74°; C8-O9-C10-C11 176°; N15-C16-P17-C18 -171°, 2.14
5: C1-C2-N4-C5 180°; C2-N4-C5-C6 -63°; C7-C8-O9-C10 -73°; C8-O9-C10-C11 121°; N15-C16-P17-C18 62°, 2.69